Computed electron affinities of radicals (gas phase, 298.15 K, machine-learned potential, ±1.8 kJ/mol):

radical: anion; electron affinity (kJ/mol)
- FC1=NN=N[N]1: Fc1nnn[n-]1; 415.1